Molecules in contact, calculated (isolated molecules, best geometry found, against the relaxed molecules far apart, ±0.4 kJ/mol)

pair: interaction energy (kJ/mol)
C#CCP(C)C with acetone, CC(C)=O: -21.3

25
C#CCP(C)C and CC(C)=O, interaction energy -21.3 kJ/mol
C -0.0877 -1.9819 0.6946
C -0.4492 -0.8974 1.0844
C -0.8117 0.4226 1.5757
P 0.6277 1.5054 2.0541
C 1.5623 0.3440 3.1232
C 1.6308 1.3849 0.5253
H 0.2033 -2.9491 0.3676
H -1.3703 0.9671 0.8129
H -1.4543 0.3306 2.4525
H 2.5262 0.7926 3.3628
H 1.7262 -0.6175 2.6357
H 1.0248 0.1871 4.0579
H 1.0980 1.8706 -0.2913
H 1.8344 0.3476 0.2546
H 2.5744 1.9057 0.6853
C -2.2923 -0.6632 -2.0863
C -1.0731 0.2200 -2.0856
C 0.1672 -0.3431 -2.7276
O -1.0862 1.3256 -1.5853
H -3.1033 -0.1787 -1.5517
H -2.5971 -0.8677 -3.1132
H -2.0548 -1.6170 -1.6161
H 0.5213 -1.1807 -2.1256
H 0.9400 0.4172 -2.7806
H -0.0568 -0.7246 -3.7235